# Electron affinities of radicals, calculated (isolated molecules, 298.15 K, from a machine-learned potential, ±2 kJ/mol)

radical                       anion                          electron affinity (kJ/mol)
NC(=O)N1CC(C(F)(F)F)[CH]C1=O  NC(=O)N1CC(C(F)(F)F)[CH-]C1=O  256.1
[NH]C(=O)N1CC(C(F)(F)F)CC1=O  [NH-]C(=O)N1CC(C(F)(F)F)CC1=O  317.9